**Conformers of O[C@H](Cc1ccccc1)[C@H]1c2csnc2[C@H]2CCCN[C@H]12, calculated (isolated molecules, atoms numbered as in the SMILES, hydrogens last, ±0.004 eV)**

| conformer | shape | ΔE (eV) |
| --- | --- | --- |
| 1 | H22-O1-C2-C3 -52°; O1-C2-C3-C4 59°; C2-C3-C4-C5 81°; O1-C2-C10-C11 -166°; C15 on C16 equatorial; C10 on C21 equatorial; hydrogen bond N20-H···O1 2.22 Å | 0.000 |
| 2 | H22-O1-C2-C3 -55°; O1-C2-C3-C4 176°; C2-C3-C4-C5 -81°; O1-C2-C10-C11 -148°; C15 on C16 equatorial; C10 on C21 equatorial; hydrogen bond N20-H···O1 2.18 Å | 0.063 |
| 3 | H22-O1-C2-C3 -54°; O1-C2-C3-C4 57°; C2-C3-C4-C5 78°; O1-C2-C10-C11 62°; C15 on C16 equatorial; C10 on C21 equatorial | 0.071 |
| 4 | H22-O1-C2-C3 178°; O1-C2-C3-C4 168°; C2-C3-C4-C5 -56°; O1-C2-C10-C11 65°; C15 on C16 equatorial; C10 on C21 equatorial | 0.093 |
| 5 | H22-O1-C2-C3 52°; O1-C2-C3-C4 64°; C2-C3-C4-C5 -99°; O1-C2-C10-C11 -166°; C15 on C16 equatorial; C10 on C21 equatorial; hydrogen bond N20-H···O1 2.28 Å | 0.121 |